## Vibrations of COC(=O)[C@@H]1C[C@H](OC(=O)c2ncn[nH]2)O[C@@H](N)C1, C10H14N4O5 (computed, isolated molecules, harmonic)

Frequencies (harmonic, cm-1): 31, 44, 53, 63, 85, 99, 117, 148, 176, 183, 199, 235, 244, 289, 304, 329, 356, 368, 384, 425, 452, 499, 520, 573, 585, 600, 626, 676, 710, 717, 789, 805, 820, 828, 848, 874, 909, 918, 929, 956, 976, 989, 1015, 1026, 1043, 1075, 1110, 1136, 1170, 1189, 1193, 1204, 1218, 1220, 1230, 1243, 1252, 1277, 1304, 1324, 1340, 1358, 1375, 1379, 1387, 1399, 1410, 1438, 1468, 1477, 1481, 1492, 1496, 1500, 1511, 1582, 1674, 1766, 1794, 3038, 3047, 3064, 3067, 3088, 3124, 3136, 3141, 3151, 3174, 3278, 3516, 3607, 3656
Zero-point energy: 164.9 kcal/mol
Entropy at 298.15 K (vibrations below 60 cm^-1 counted as 60): 557.3 J/(mol K)
Rotational constants (GHz): 0.648, 0.281, 0.255